Molecules relaxed and distorted: calculated positions (Å); atoms in the order of the SMILES, hydrogens last

# C=C[C@H](OC#N)c1ccc([N+](=O)[O-])cc1

1.65 eV higher:
Positions:
C1 -1.61 -1.96 2.43
C2 -0.64 -1.10 1.98
C3 0.15 -1.38 0.82
O4 1.55 -1.79 1.04
C5 1.72 -2.81 1.71
N6 1.87 -3.90 2.29
C7 0.20 -0.21 -0.17
C8 -0.78 -0.07 -1.17
C9 -0.83 1.13 -2.01
C10 0.09 2.02 -1.73
N11 0.16 3.26 -2.61
O12 -0.67 3.35 -3.47
O13 0.94 4.07 -2.35
C14 0.98 1.96 -0.72
C15 1.05 0.88 0.07
H16 -1.83 -2.88 1.85
H17 -2.10 -1.84 3.36
H18 -0.41 -0.15 2.53
H19 -0.24 -2.25 0.24
H20 -1.40 -0.84 -1.38
H21 -1.50 1.16 -2.78
H22 1.78 2.75 -0.58
H23 1.73 0.77 0.87

Relaxed:
Positions:
C1 -1.57 -2.00 2.42
C2 -0.63 -1.16 1.99
C3 0.14 -1.40 0.73
O4 1.54 -1.71 1.05
C5 1.68 -2.81 1.70
N6 1.83 -3.81 2.28
C7 0.17 -0.19 -0.16
C8 -0.78 -0.08 -1.18
C9 -0.82 1.05 -1.99
C10 0.10 2.05 -1.75
N11 0.07 3.25 -2.60
O12 -0.77 3.29 -3.49
O13 0.89 4.13 -2.37
C14 1.05 1.97 -0.75
C15 1.08 0.84 0.05
H16 -1.81 -2.90 1.87
H17 -2.11 -1.81 3.34
H18 -0.37 -0.27 2.55
H19 -0.27 -2.26 0.20
H20 -1.48 -0.89 -1.35
H21 -1.54 1.15 -2.78
H22 1.75 2.78 -0.61
H23 1.82 0.75 0.84

# CCC/C(=N/COC(F)(F)F)OC

0.46 eV higher:
Positions:
C1 2.43 -1.04 0.15
C2 1.37 -1.70 -0.73
C3 0.61 -0.77 -1.57
C4 -0.48 0.01 -0.71
N5 -0.69 -0.30 0.49
C6 -1.66 0.46 1.16
O7 -1.75 0.04 2.53
C8 -0.98 0.68 3.40
F9 -1.10 0.12 4.57
F10 0.34 0.63 3.03
F11 -1.29 1.98 3.50
O12 -1.15 1.02 -1.33
C13 -0.88 1.38 -2.66
H14 1.92 -0.41 0.95
H15 3.08 -0.41 -0.40
H16 2.98 -1.80 0.72
H17 1.94 -2.39 -1.42
H18 0.75 -2.34 -0.14
H19 1.23 -0.07 -2.05
H20 0.00 -1.31 -2.38
H21 -1.48 1.53 1.12
H22 -2.66 0.26 0.71
H23 -1.62 2.13 -2.92
H24 -1.01 0.52 -3.36
H25 0.11 1.77 -2.74

Relaxed:
Positions:
C1 2.41 -1.04 0.18
C2 1.41 -1.73 -0.74
C3 0.57 -0.75 -1.55
C4 -0.45 0.00 -0.73
N5 -0.68 -0.30 0.48
C6 -1.68 0.46 1.16
O7 -1.77 0.02 2.52
C8 -0.98 0.65 3.39
F9 -1.11 0.09 4.57
F10 0.31 0.62 3.05
F11 -1.29 1.95 3.51
O12 -1.16 1.00 -1.31
C13 -0.88 1.37 -2.66
H14 1.90 -0.41 0.91
H15 3.09 -0.41 -0.40
H16 3.00 -1.77 0.72
H17 1.94 -2.37 -1.44
H18 0.74 -2.36 -0.15
H19 1.22 -0.03 -2.05
H20 0.03 -1.28 -2.34
H21 -1.47 1.53 1.14
H22 -2.67 0.29 0.75
H23 -1.62 2.13 -2.91
H24 -0.99 0.53 -3.34
H25 0.12 1.80 -2.76